Tautomers, computed (isolated molecules, 298.15 K, ±0.02 eV)

tautomer A	tautomer B	ΔH (A to B) (eV)	ΔG (A to B) (eV)
O=C1OCCC1c1ccncc1	O=C1OCCC1=C1C=CNC=C1	0.437	0.426
O=C1OCCC1c1ccncc1	OC1=C(c2ccncc2)CCO1	0.744	0.732